## Calculated tautomeric equilibria (gas phase, 298.15 K, ±0.02 eV)

| tautomer A | tautomer B | ΔH (A to B) (eV) | ΔG (A to B) (eV) |
| --- | --- | --- | --- |
| O=C(OCS)C(O)C(F)(F)F | O=C(C(O)OCS)C(F)(F)F | 0.883 | 0.866 |
| O=C(OCS)C(O)C(F)(F)F | OC(OCS)=C(O)C(F)(F)F | 1.099 | 1.091 |